## Computed conformers (gas phase, atoms numbered as in the SMILES, hydrogens last, ±0.1 kcal/mol)

### C=C[C@@H](N/C=C/Cl)c1ccc(F)cc1

conformer  shape                                                                   energy above the lowest (kcal/mol)
1          C1-C2-C3-N4 116°; C2-C3-N4-C5 -164°; C3-N4-C5-C6 -15°; C2-C3-C8-C9 87°  0.00
2          C1-C2-C3-N4 -6°; C2-C3-N4-C5 -83°; C3-N4-C5-C6 18°; C2-C3-C8-C9 -51°    0.24
3          C1-C2-C3-N4 -124°; C2-C3-N4-C5 -172°; C3-N4-C5-C6 7°; C2-C3-C8-C9 87°   0.66
4          C1-C2-C3-N4 133°; C2-C3-N4-C5 -77°; C3-N4-C5-C6 14°; C2-C3-C8-C9 -70°   1.10
5          C1-C2-C3-N4 119°; C2-C3-N4-C5 -175°; C3-N4-C5-C6 140°; C2-C3-C8-C9 96°  1.31

### C=C[C@@H](N/C=C\Cl)c1ccc(F)cc1

conformer  shape                                                                     energy above the lowest (kcal/mol)
1          C1-C2-C3-N4 -124°; C2-C3-N4-C5 -173°; C3-N4-C5-C6 -147°; C2-C3-C8-C9 84°  0.00
2          C1-C2-C3-N4 120°; C2-C3-N4-C5 -176°; C3-N4-C5-C6 152°; C2-C3-C8-C9 95°    0.06
3          C1-C2-C3-N4 122°; C2-C3-N4-C5 -63°; C3-N4-C5-C6 -150°; C2-C3-C8-C9 -77°   0.18
4          C1-C2-C3-N4 -12°; C2-C3-N4-C5 178°; C3-N4-C5-C6 148°; C2-C3-C8-C9 115°    0.33
5          C1-C2-C3-N4 -2°; C2-C3-N4-C5 74°; C3-N4-C5-C6 -151°; C2-C3-C8-C9 160°     0.67

### C=C[C@@H](N/C=C/Cl)c1ccco1

conformer  shape                                                                      energy above the lowest (kcal/mol)
1          C1-C2-C3-N4 -129°; C2-C3-N4-C5 -171°; C3-N4-C5-C6 12°; C2-C3-C8-C9 102°    0.00
2          C1-C2-C3-N4 136°; C2-C3-N4-C5 -79°; C3-N4-C5-C6 14°; C2-C3-C8-C9 13°       0.13
3          C1-C2-C3-N4 13°; C2-C3-N4-C5 -170°; C3-N4-C5-C6 13°; C2-C3-C8-C9 111°      0.63
4          C1-C2-C3-N4 -132°; C2-C3-N4-C5 -170°; C3-N4-C5-C6 -137°; C2-C3-C8-C9 109°  0.67
5          C1-C2-C3-N4 7°; C2-C3-N4-C5 79°; C3-N4-C5-C6 -21°; C2-C3-C8-C9 -4°         1.37